Computed forces (±0.009 eV/Å), one bond to hydrogen stretched or pressed. Atoms in the order of the SMILES, hydrogens last

molecule,bond,relaxed length (Å),length (Å),"force on H, away from its neighbour (eV/Å)",energy above the relaxed shape (eV)
COc1ccc([C@H]2CCC2=O)cc1,C1–H15,1.091,1.003,3.679,0.148